## Tautomeric equilibria (calculated, isolated molecules, 298.15 K, ±2 kJ/mol)

| tautomer A | tautomer B | ΔH (A to B) (kJ/mol) | ΔG (A to B) (kJ/mol) |
| --- | --- | --- | --- |
| O=[N+]([O-])c1cc(C(F)F)[nH]n1 | O=[N+]([O-])c1cc(C(F)F)n[nH]1 | -7.3 | -6.8 |
| O=[N+]([O-])c1cc(C(F)F)[nH]n1 | O=[N+]([O-])C1C=C(C(F)F)N=N1 | 126.7 | 124.9 |
| O=[N+]([O-])c1cc(C(F)F)[nH]n1 | [O-][N+](O)=C1C=C(C(F)F)N=N1 | 99.3 | 100.7 |
| CS(=O)(=O)C1CCC(=O)C(Br)C1 | CS(=O)(=O)C1CC=C(O)C(Br)C1 | 30.2 | 30.1 |
| CS(=O)(=O)C1CCC(=O)C(Br)C1 | CS(=O)(=O)C1CCC(O)=C(Br)C1 | 22.8 | 22.8 |
| CS(=O)(=O)CC(=O)NC[N+](=O)[O-] | CS(=O)(=O)CC(O)=NC=[N+]([O-])O | 92.4 | 92.7 |
| CS(=O)(=O)CC(=O)NC[N+](=O)[O-] | CS(=O)(=O)CC(O)=NC[N+](=O)[O-] | 58.2 | 59.7 |
| CS(=O)(=O)CC(=O)NC[N+](=O)[O-] | CS(=O)(=O)C=C(O)NC=[N+]([O-])O | 108.3 | 106.7 |
| CS(=O)(=O)CC(=O)NC[N+](=O)[O-] | CS(=O)(=O)C=C(O)NC[N+](=O)[O-] | 66.7 | 67.3 |
| O=CCCC(=O)C(F)(F)F | OC=CC=C(O)C(F)(F)F | 45.2 | 48.2 |
| O=CCCC(=O)C(F)(F)F | O=C(CC=CO)C(F)(F)F | 42.2 | 40.5 |
| O=CCCC(=O)C(F)(F)F | O=CCC=C(O)C(F)(F)F | 26.5 | 28.9 |
| CC(=O)OCOC(=O)CC=[N+]=[N-] | CC(=O)OCOC(O)=CC=[N+]=[N-] | 79.5 | 83.5 |
| CC(=O)OCOC(=O)CC=[N+]=[N-] | C=C(O)OCOC(=O)CC=[N+]=[N-] | 106.2 | 109.1 |
| CC(=O)OCOC(=O)CC=[N+]=[N-] | C=C(O)OCOC(O)=CC=[N+]=[N-] | 191.4 | 196.1 |
| N#CCCC(=O)SCCF | N#CCC=C(O)SCCF | 72.3 | 74.9 |
| CC(C)(C)c1cc(O)cc(C(=O)O)c1 | CC(C)(C)C1=CC(=O)CC(C(=O)O)=C1 | 68.6 | 65.1 |
| CC(=O)OC(C[N+](=O)[O-])S(C)(=O)=O | C=C(O)OC(C=[N+]([O-])O)S(C)(=O)=O | 161.1 | 164.5 |
| CC(=O)OC(C[N+](=O)[O-])S(C)(=O)=O | CC(=O)OC(C=[N+]([O-])O)S(C)(=O)=O | 50.1 | 51.4 |
| CC(=O)OC(C[N+](=O)[O-])S(C)(=O)=O | C=C(O)OC(C[N+](=O)[O-])S(C)(=O)=O | 114.4 | 117.6 |
| OCc1cccc(S)n1 | OCc1cccc(=S)[nH]1 | 11.9 | 13.5 |
| CC(=O)NCCc1cccc(CO)c1 | CC(O)=NCCc1cccc(CO)c1 | 52.4 | 54.5 |
| CC(=O)NCCc1cccc(CO)c1 | C=C(O)NCCc1cccc(CO)c1 | 105.9 | 107.1 |
| ONc1c[nH]cn1 | ONc1cnc[nH]1 | 9.7 | 8.6 |
| O=C(Cc1ccc([N+](=O)[O-])cc1)NO | O=[N+]([O-])c1ccc(C=C(O)NO)cc1 | 73.0 | 73.4 |
| O=C(Cc1ccc([N+](=O)[O-])cc1)NO | O=NC(O)Cc1ccc([N+](=O)[O-])cc1 | 99.7 | 100.4 |
| O=C(Cc1ccc([N+](=O)[O-])cc1)NO | O=[N+]([O-])c1ccc(CC(O)=NO)cc1 | 4.9 | 4.7 |